Reaction energies (calculated, gas phase, 298.15 K, ±0.03 eV)

reaction: ΔH (eV) | ΔG (eV)
CCC=NCNC(C)=O + chlorine, ClCl = CCC=NC(Cl)NC(C)=O + hydrogen chloride, Cl: -1.339 | -1.323
CCC=NCNC(C)=O + water, O = acetic acid, CC(=O)O + CCC=NCN: 0.219 | 0.154
CC(=O)OCN=C=N + chlorine, ClCl = N=C=NCOC(=O)CCl + hydrogen chloride, Cl: -0.957 | -0.918
CC(=O)OCN=C=N + chlorine, ClCl = CC(=O)OC(Cl)N=C=N + hydrogen chloride, Cl: -1.189 | -1.174